A relaxed molecule, calculated positions (Å). Atoms in the order of the SMILES, hydrogens last

OCCC(=S)CCl:

14
OCCC(=S)CCl
O -0.07 0.41 -1.78
C -1.05 -0.37 -1.10
C -0.43 -0.87 0.19
C -0.03 0.29 1.06
S -1.09 1.10 1.98
C 1.40 0.72 0.99
Cl 2.47 -0.58 1.60
H -0.46 0.77 -2.57
H -1.93 0.23 -0.87
H -1.35 -1.23 -1.71
H 0.44 -1.48 -0.05
H -1.16 -1.48 0.71
H 1.68 0.89 -0.05
H 1.58 1.60 1.59

Double bond: C4=S5